# Enthalpies of isomers, computed (isolated molecules, 298.15 K)

## C5H9BO5S (±0.9 kJ/mol)

isomer	ΔH relative to the lowest isomer listed (kJ/mol)
C[S@](=O)/C(O)=C\C(=O)CB(O)O	0
C[S@](=O)/C(O)=C/C(=O)CB(O)O	0

## C17H24 (±3 kJ/mol)

isomer	ΔH relative to the lowest isomer listed (kJ/mol)
c1ccc(C[C@H]2CCC[C@H]3CCCC[C@@H]32)cc1	0
C[C@H](c1ccccc1)C1C[C@@H]2CCCC[C@H]2C1	22
C[C@H](c1ccccc1)[C@H]1CCC[C@H]2CCC[C@@H]21	27

## C12H18BF3O2 (±1.2 kJ/mol)

isomer	ΔH relative to the lowest isomer listed (kJ/mol)
OB(O)[C@]12CC[C@]13CCC[C@@H]3CC[C@@H]2C(F)(F)F	4
OB(O)[C@]12CC[C@]13CCC[C@H]3CC[C@H]2C(F)(F)F	12
OB(O)[C@]12CC[C@]13CCC[C@@H]3CC[C@H]2C(F)(F)F	0
OB(O)[C@]12CC[C@@]13CCC[C@H]3CC[C@H]2C(F)(F)F	82

## C9H14ClN5O3S (±1.2 kJ/mol)

isomer	ΔH relative to the lowest isomer listed (kJ/mol)
CN(C)C1([C@](Cl)(/C=N/O)Cc2nnsn2)COOC1	0
CN(C)C1([C@](Cl)(/C=N\O)Cc2nnsn2)COOC1	13

## C7H12F3NOSi (±1 kJ/mol)

isomer	ΔH relative to the lowest isomer listed (kJ/mol)
C[Si](C)(C)[C@H]1NC(=O)[C@H]1C(F)(F)F	13
C[Si](C)(C)[C@H]1NC(=O)[C@@H]1C(F)(F)F	0

## C13H15NO (±1 kJ/mol)

isomer	ΔH relative to the lowest isomer listed (kJ/mol)
CC(C)[C@H](O)/C=C\c1ccc(C#N)cc1	10
CC(C)[C@H](O)/C=C/c1ccc(C#N)cc1	0

## C15H29N3O (±1.2 kJ/mol)

isomer	ΔH relative to the lowest isomer listed (kJ/mol)
CN(C1CCNCC1)[C@H]1NC[C@H]2CCC[C@@H]2C[C@@H]1O	0
CN(C1CCNCC1)[C@H]1NC[C@@H]2CCC[C@H]2C[C@@H]1O	2
CN(C1CCNCC1)[C@H]1NC[C@H]2CCC[C@H]2C[C@@H]1O	14
CN(C1CCNCC1)[C@H]1NC[C@@H]2CCC[C@H]2C[C@H]1O	6

## C11H11FN2O2 (±3 kJ/mol)

isomer	ΔH relative to the lowest isomer listed (kJ/mol)
C=C[C@H](N/C=C\[N+](=O)[O-])c1ccc(F)cc1	400
N#C[C@](N)(CCC(=O)O)c1ccc(F)cc1	9
CC(=O)OC[C@](N)(C#N)c1ccc(F)cc1	43
N#C[C@](N)(CC(=O)O)Cc1ccc(F)cc1	0